Conformers, computed (isolated molecules, atoms numbered as in the SMILES, hydrogens last, ±0.4 kJ/mol)

O=C(O)C/C=C(\O)CCC(=O)O:

| conformer | shape | relative energy (kJ/mol) |
| --- | --- | --- |
| 1 | O1-C2-O3-H13 179°; O1-C2-C4-C5 -116°; C2-C4-C5-C6 -79°; C5-C6-O7-H17 174°; C5-C6-C8-C9 -112°; hydrogen bond O7-H···O11 1.79 Å | 0.00 |
| 2 | O1-C2-O3-H13 1°; O1-C2-C4-C5 -71°; C2-C4-C5-C6 66°; C5-C6-O7-H17 -24°; C5-C6-C8-C9 -119°; hydrogen bond O7-H···O1 1.85 Å | 0.05 |
| 3 | O1-C2-O3-H13 -2°; O1-C2-C4-C5 73°; C2-C4-C5-C6 -67°; C5-C6-O7-H17 24°; C5-C6-C8-C9 1°; hydrogen bond O7-H···O1 1.85 Å | 3.89 |
| 4 | O1-C2-O3-H13 0°; O1-C2-C4-C5 118°; C2-C4-C5-C6 -122°; C5-C6-O7-H17 176°; C5-C6-C8-C9 -113°; hydrogen bond O7-H···O11 1.84 Å | 4.06 |
| 5 | O1-C2-O3-H13 1°; O1-C2-C4-C5 -71°; C2-C4-C5-C6 68°; C5-C6-O7-H17 -25°; C5-C6-C8-C9 0°; hydrogen bond O7-H···O1 1.86 Å | 4.08 |

O=C(O)C/C=C(/O)CCCO:

| conformer | shape | relative energy (kJ/mol) |
| --- | --- | --- |
| 1 | O1-C2-O3-H12 -1°; O1-C2-C4-C5 94°; C2-C4-C5-C6 -90°; C5-C6-O7-H16 -166°; C5-C6-C8-C9 99°; hydrogen bond O7-H···O11 1.91 Å | 0.00 |
| 2 | O1-C2-O3-H12 1°; O1-C2-C4-C5 26°; C2-C4-C5-C6 -88°; C5-C6-O7-H16 -167°; C5-C6-C8-C9 99°; hydrogen bond O7-H···O11 1.93 Å | 0.54 |
| 3 | O1-C2-O3-H12 178°; O1-C2-C4-C5 -141°; C2-C4-C5-C6 -110°; C5-C6-O7-H16 4°; C5-C6-C8-C9 124°; hydrogen bond O3-H···O11 1.88 Å | 6.10 |
| 4 | O1-C2-O3-H12 0°; O1-C2-C4-C5 11°; C2-C4-C5-C6 121°; C5-C6-O7-H16 0°; C5-C6-C8-C9 107° | 6.39 |
| 5 | O1-C2-O3-H12 1°; O1-C2-C4-C5 -103°; C2-C4-C5-C6 92°; C5-C6-O7-H16 1°; C5-C6-C8-C9 92° | 8.50 |